**Enthalpies of homolysis of N#CC(N)(O)C[N+](=O)[O-] (computed, gas phase, 298.15 K, from a machine-learned potential, ±0.5 kcal/mol)**

bond: radicals formed | enthalpy of homolysis (kcal/mol)
C-N: [CH2]C(N)(O)C#N + O=[N+][O-] | 60.4
C-C: N#C[C](N)O + [CH2][N+](=O)[O-] | 74.8
C-N: N#C[C](O)C[N+](=O)[O-] + [NH2] | 78.1
C-O: N#C[C](N)C[N+](=O)[O-] + [OH] | 80.1
C-H: N#CC(N)(O)[CH][N+](=O)[O-] + [H] | 100.5
N-H: N#CC([NH])(O)C[N+](=O)[O-] + [H] | 105.4
C-C: [C]#N + N[C](O)C[N+](=O)[O-] | 106.2
O-H: N#CC(N)([O])C[N+](=O)[O-] + [H] | 108.4